Computed proton affinities (isolated molecules, 298.15 K, machine-learned potential, ±3 kJ/mol)

CC(=O)Nc1ccc(C(N)=O)c(C(F)(F)F)c1

ion formed                             atom  proton affinity (kJ/mol)
CC(=O)Nc1ccc(C(N)=[OH+])c(C(F)(F)F)c1  O     902.2
CC(=[OH+])Nc1ccc(C(N)=O)c(C(F)(F)F)c1  O     858.0

O=C(Oc1cccc2ccccc12)c1ccccn1

ion formed                        atom  proton affinity (kJ/mol)
O=C(Oc1cccc2ccccc12)c1cccc[nH+]1  N     944.4
[OH+]=C(Oc1cccc2ccccc12)c1ccccn1  O     894.8

O=C(Cc1ccc(Cl)cc1)OO[N+](=O)[O-]

ion formed                            atom  proton affinity (kJ/mol)
O=[N+]([O-])OOC(=[OH+])Cc1ccc(Cl)cc1  O     779.0

C#CCOCOCc1ccc(Cl)cc1

ion formed                atom  proton affinity (kJ/mol)
C#CCOC[OH+]Cc1ccc(Cl)cc1  O     845.0
C#CC[OH+]COCc1ccc(Cl)cc1  O     834.9

CS(=O)(=O)C1CCC=C1c1ccc(N)cc1

ion formed                          atom  proton affinity (kJ/mol)
CS(=O)(=O)C1CCC=C1c1ccc([NH3+])cc1  N     888.2
CS(=O)(=[OH+])C1CCC=C1c1ccc(N)cc1   O     873.2

COc1ccc(CO[SiH2]c2ccc(F)cc2)cc1

ion formed                           atom  proton affinity (kJ/mol)
COc1ccc(C[OH+][SiH2]c2ccc(F)cc2)cc1  O     846.3
C[OH+]c1ccc(CO[SiH2]c2ccc(F)cc2)cc1  O     804.3